Calculated tautomers (isolated molecules, 298.15 K, ±2 kJ/mol)

tautomer A	tautomer B	ΔH (A to B) (kJ/mol)	ΔG (A to B) (kJ/mol)	B at equilibrium (%)
COC(NC(C)=O)NC(=O)c1ccccc1	COC(N=C(O)c1ccccc1)NC(C)=O	30.4	33.3	<1
COC(NC(C)=O)NC(=O)c1ccccc1	C=C(O)NC(NC(=O)c1ccccc1)OC	100.2	102.6	<1
COC(NC(C)=O)NC(=O)c1ccccc1	C=C(O)NC(N=C(O)c1ccccc1)OC	136.5	139.6	<1
COC(NC(C)=O)NC(=O)c1ccccc1	COC(N=C(C)O)NC(=O)c1ccccc1	36.2	40.7	<1
COC1CCC(C(N)=O)C1	COC1CCC(=C(N)O)C1	100.6	98.1	<1
COC1CCC(C(N)=O)C1	COC1CCC(C(=N)O)C1	55.2	54.1	<1
C#CN1CC(C=O)CC1=O	C#CN1CC(=CO)CC1=O	30.6	30.1	<1
C#CN1CC(C=O)CC1=O	C#CN1CC(=CO)C=C1O	109.8	107.0	<1
C#CN1CC(C=O)CC1=O	C#CN1CC(C=O)C=C1O	94.6	93.4	<1
O=[N+]([O-])C1CCCC(O)O1	[O-][N+](O)=C1CCCC(O)O1	55.0	52.0	<1
CC(=O)NN1CCC(S(C)(=O)=O)CC1	CC(O)=NN1CCC(S(C)(=O)=O)CC1	15.8	18.9	<1
CC(=O)NN1CCC(S(C)(=O)=O)CC1	C=C(O)NN1CCC(S(C)(=O)=O)CC1	93.9	99.1	<1
NCc1ncccc1C(N)=O	N=C(O)c1cccnc1CN	46.8	48.7	<1